Proton affinities of N#Cc1csc(F)n1, computed (gas phase, 298.15 K, ±0.02 eV):

ion formed,atom,proton affinity (eV)
N#Cc1csc(F)[nH+]1,N,8.337
[NH+]#Cc1csc(F)n1,N,8.085